Computed positions (Å), relaxed molecules. Atoms in the order of the SMILES, hydrogens last

atom x y z
C1 0.843 2.060 -0.665
Si2 0.066 0.506 0.020
C3 0.613 0.247 1.786
C4 -1.795 0.632 -0.080
C5 0.673 -0.916 -1.061
C6 0.205 -2.303 -0.732
N7 -0.601 -2.532 0.256
N8 -1.314 -2.715 1.132
H9 0.532 2.933 -0.089
H10 1.932 2.009 -0.627
H11 0.551 2.226 -1.702
H12 0.344 1.107 2.401
H13 0.153 -0.636 2.231
H14 1.696 0.125 1.844
H15 -2.286 -0.244 0.345
H16 -2.122 0.731 -1.117
H17 -2.150 1.509 0.465
H18 0.395 -0.671 -2.091
H19 1.769 -0.886 -1.036
H20 0.498 -3.185 -1.278

Bonds of each atom but hydrogen, with their lengths:
C1: Si2 1.868, H9 1.091, H10 1.091, H11 1.090
Si2: C1 1.868, C3 1.867, C4 1.868, C5 1.887
C3: Si2 1.867, H12 1.091, H13 1.091, H14 1.091
C4: Si2 1.868, H15 1.090, H16 1.092, H17 1.092
C5: Si2 1.887, C6 1.500, H18 1.095, H19 1.097
C6: C5 1.500, N7 1.295, H20 1.078
N7: C6 1.295, N8 1.144
N8: N7 1.144

Double bonds: C6=N7, N7=N8

SMILES: C[Si](C)(C)CC=[N+]=[N-]

---

atom x y z
C1 -2.620 0.074 -0.264
C2 -1.796 0.476 0.954
C3 -2.604 0.294 2.234
C4 -0.511 -0.335 1.036
C5 0.526 -0.007 -0.012
O6 0.388 0.952 -0.756
C7 1.704 -0.910 -0.030
C8 2.780 -0.842 -0.837
B9 3.171 0.159 -1.995
O10 2.445 1.213 -2.412
O11 4.368 -0.123 -2.589
H12 -3.525 0.677 -0.331
H13 -2.059 0.205 -1.186
H14 -2.922 -0.973 -0.187
H15 -1.522 1.528 0.853
H16 -2.043 0.624 3.108
H17 -2.866 -0.756 2.377
H18 -3.531 0.864 2.191
H19 -0.017 -0.187 2.003
H20 -0.726 -1.408 0.981
H21 1.657 -1.703 0.709
H22 3.522 -1.617 -0.663
H23 1.621 1.286 -1.900
H24 4.563 0.508 -3.285

Bonds of each atom but hydrogen, with their lengths:
C1: C2 1.525, H12 1.090, H13 1.087, H14 1.092
C2: C1 1.525, C3 1.525, C4 1.522, H15 1.092
C3: C2 1.525, H16 1.090, H17 1.092, H18 1.089
C4: C2 1.522, C5 1.510, H19 1.096, H20 1.096
C5: C4 1.510, O6 1.222, C7 1.484
O6: C5 1.222
C7: C5 1.484, C8 1.347, H21 1.085
C8: C7 1.347, B9 1.580, H22 1.087
B9: C8 1.580, O10 1.346, O11 1.366
O10: B9 1.346, H23 0.973
O11: B9 1.366, H24 0.959

Double bonds: C5=O6, C7=C8

SMILES: CC(C)CC(=O)/C=C\B(O)O

---

atom x y z
C1 -2.884 3.330 1.292
O2 -2.700 2.044 1.855
C3 -1.743 1.261 1.302
C4 -0.935 1.637 0.235
C5 0.027 0.749 -0.243
C6 0.183 -0.512 0.320
C7 1.176 -1.452 -0.226
C8 2.373 -0.924 -0.976
C9 2.145 -0.906 -2.482
O10 2.087 0.103 -3.125
O11 2.008 -2.111 -3.052
N12 0.958 -2.703 -0.041
O13 1.974 -3.494 -0.634
C14 -0.644 -0.880 1.392
C15 -1.591 -0.005 1.879
H16 -1.977 3.931 1.376
H17 -3.681 3.794 1.864
H18 -3.180 3.261 0.244
H19 -1.038 2.604 -0.232
H20 0.636 1.052 -1.086
H21 3.230 -1.560 -0.759
H22 2.591 0.091 -0.665
H23 2.051 -2.798 -2.368
H24 1.687 -4.385 -0.419
H25 -0.526 -1.857 1.838
H26 -2.226 -0.272 2.710

Bonds of each atom but hydrogen, with their lengths:
C1: O2 1.416, H16 1.091, H17 1.085, H18 1.091
O2: C1 1.416, C3 1.355
C3: O2 1.355, C4 1.390, C15 1.400
C4: C3 1.390, C5 1.394, H19 1.079
C5: C4 1.394, C6 1.390, H20 1.083
C6: C5 1.390, C7 1.472, C14 1.403
C7: C6 1.472, C8 1.508, N12 1.283
C8: C7 1.508, C9 1.523, H21 1.089, H22 1.084
C9: C8 1.523, O10 1.198, O11 1.340
O10: C9 1.198
O11: C9 1.340, H23 0.970
N12: C7 1.283, O13 1.418
O13: N12 1.418, H24 0.960
C14: C6 1.403, C15 1.378, H25 1.080
C15: C3 1.400, C14 1.378, H26 1.079

Double bonds: C7=N12, C9=O10
Aromatic bonds: C3:C4, C3:C15, C4:C5, C5:C6, C6:C14, C14:C15

SMILES: COc1ccc(/C(CC(=O)O)=N/O)cc1

---

atom x y z
O1 -0.549 1.561 -2.544
P2 0.474 0.566 -2.254
O3 0.033 -0.944 -2.249
O4 1.675 0.481 -3.264
O5 1.203 0.797 -0.862
C6 0.429 1.283 0.246
C7 -0.097 0.170 1.070
C8 0.094 -0.203 2.357
C9 -0.726 -1.358 2.575
C10 -1.348 -1.605 1.401
O11 -0.984 -0.681 0.464
H12 -0.508 -1.140 -1.474
H13 1.715 1.272 -3.808
H14 -0.376 1.913 -0.134
H15 1.101 1.882 0.855
H16 0.741 0.284 3.065
H17 -0.833 -1.925 3.482
H18 -2.043 -2.355 1.074

Bonds of each atom but hydrogen, with their lengths:
O1: P2 1.456
P2: O1 1.456, O3 1.573, O4 1.572, O5 1.588
O3: P2 1.573, H12 0.965
O4: P2 1.572, H13 0.961
O5: P2 1.588, C6 1.436
C6: O5 1.436, C7 1.481, H14 1.091, H15 1.087
C7: C6 1.481, C8 1.354, O11 1.370
C8: C7 1.354, C9 1.433, H16 1.076
C9: C8 1.433, C10 1.351, H17 1.075
C10: C9 1.351, O11 1.365, H18 1.074
O11: C7 1.370, C10 1.365

Double bond: O1=P2
Aromatic bonds: C7:C8, C7:O11, C8:C9, C9:C10, C10:O11

SMILES: O=P(O)(O)OCc1ccco1

---

atom x y z
N1 -1.476 -0.564 -0.172
C2 -0.499 -0.021 0.681
O3 0.089 1.264 0.382
C4 0.900 0.091 0.284
S5 1.379 -0.495 -1.330
H6 -2.396 -0.220 0.061
H7 -1.280 -0.357 -1.140
H8 -0.723 -0.156 1.730
H9 1.682 0.027 1.031
H10 2.324 0.431 -1.526

Bonds of each atom but hydrogen, with their lengths:
N1: C2 1.406, H6 1.009, H7 1.009
C2: N1 1.406, O3 1.444, C4 1.459, H8 1.081
O3: C2 1.444, C4 1.429
C4: C2 1.459, O3 1.429, S5 1.783, H9 1.083
S5: C4 1.783, H10 1.338

SMILES: N[C@@H]1O[C@@H]1S

---

atom x y z
N1 3.327 -0.489 -1.649
C2 3.374 -1.202 -0.510
O3 4.355 -1.835 -0.149
C4 2.178 -1.212 0.394
C5 0.878 -0.912 0.224
C6 0.146 -0.416 -0.967
O7 0.659 0.126 -1.930
C8 -1.361 -0.586 -0.906
C9 -1.933 0.296 0.165
C10 -1.873 1.662 0.237
C11 -2.488 2.178 1.410
C12 -2.996 1.195 2.210
S13 -2.733 -0.356 1.537
H14 4.132 -0.534 -2.246
H15 2.469 -0.050 -1.950
H16 2.459 -1.609 1.360
H17 0.233 -1.094 1.077
H18 -1.762 -0.326 -1.883
H19 -1.595 -1.632 -0.698
H20 -1.406 2.270 -0.523
H21 -2.549 3.228 1.649
H22 -3.515 1.299 3.147

Bonds of each atom but hydrogen, with their lengths:
N1: C2 1.345, H14 1.003, H15 1.010
C2: N1 1.345, O3 1.222, C4 1.499
O3: C2 1.222
C4: C2 1.499, C5 1.345, H16 1.082
C5: C4 1.345, C6 1.483, H17 1.085
C6: C5 1.483, O7 1.218, C8 1.518
O7: C6 1.218
C8: C6 1.518, C9 1.501, H18 1.088, H19 1.092
C9: C8 1.501, C10 1.369, S13 1.717
C10: C9 1.369, C11 1.421, H20 1.080
C11: C10 1.421, C12 1.365, H21 1.079
C12: C11 1.365, S13 1.711, H22 1.076
S13: C9 1.717, C12 1.711

Double bonds: C2=O3, C4=C5, C6=O7
Aromatic bonds: C9:C10, C9:S13, C10:C11, C11:C12, C12:S13

SMILES: NC(=O)/C=C\C(=O)Cc1cccs1

---

atom x y z
C1 -1.118 -0.978 2.340
O2 -1.868 -0.197 1.414
C3 -1.310 0.912 0.867
C4 0.133 1.234 1.132
C5 1.077 0.319 0.383
C6 0.846 0.000 -0.954
C7 1.724 -0.827 -1.644
C8 2.856 -1.356 -1.025
C9 3.818 -2.226 -1.783
C10 3.083 -1.034 0.312
C11 2.205 -0.208 1.006
N12 -1.991 1.648 0.090
C13 -3.352 1.234 -0.161
C14 -3.976 2.161 -1.171
F15 -5.239 1.782 -1.423
F16 -3.321 2.151 -2.335
F17 -4.018 3.424 -0.746
H18 -0.202 -1.353 1.889
H19 -1.762 -1.810 2.604
H20 -0.886 -0.406 3.237
H21 0.270 2.263 0.805
H22 0.350 1.192 2.199
H23 -0.024 0.404 -1.455
H24 1.524 -1.066 -2.681
H25 3.315 -2.753 -2.592
H26 4.616 -1.627 -2.224
H27 4.281 -2.964 -1.129
H28 3.950 -1.436 0.818
H29 2.399 0.024 2.047
H30 -3.967 1.271 0.742
H31 -3.413 0.222 -0.562

Bonds of each atom but hydrogen, with their lengths:
C1: O2 1.425, H18 1.088, H19 1.085, H20 1.089
O2: C1 1.425, C3 1.357
C3: O2 1.357, C4 1.502, N12 1.269
C4: C3 1.502, C5 1.513, H21 1.088, H22 1.090
C5: C4 1.513, C6 1.394, C11 1.392
C6: C5 1.394, C7 1.390, H23 1.082
C7: C6 1.390, C8 1.394, H24 1.083
C8: C7 1.394, C9 1.502, C10 1.394
C9: C8 1.502, H25 1.089, H26 1.091, H27 1.089
C10: C8 1.394, C11 1.391, H28 1.081
C11: C5 1.392, C10 1.391, H29 1.084
N12: C3 1.269, C13 1.445
C13: N12 1.445, C14 1.506, H30 1.093, H31 1.090
C14: C13 1.506, F15 1.343, F16 1.336, F17 1.333
F15: C14 1.343
F16: C14 1.336
F17: C14 1.333

Double bond: C3=N12
Aromatic bonds: C5:C6, C5:C11, C6:C7, C7:C8, C8:C10, C10:C11

SMILES: CO/C(Cc1ccc(C)cc1)=N\CC(F)(F)F

---

atom x y z
O1 -1.969 1.059 -0.163
C2 -2.456 -0.059 0.510
S3 -1.660 -0.395 2.126
S4 -0.479 -2.006 1.765
C5 1.134 -1.276 1.308
C6 1.117 -0.457 0.069
C7 1.337 0.891 -0.032
C8 1.229 1.373 -1.368
C9 0.922 0.379 -2.252
S10 0.762 -1.139 -1.472
H11 -1.038 0.917 -0.369
H12 -2.368 -0.984 -0.064
H13 -3.501 0.144 0.735
H14 1.488 -0.672 2.140
H15 1.787 -2.146 1.212
H16 1.561 1.510 0.824
H17 1.363 2.405 -1.654
H18 0.773 0.457 -3.315

Bonds of each atom but hydrogen, with their lengths:
O1: C2 1.393, H11 0.964
C2: O1 1.393, S3 1.832, H12 1.092, H13 1.088
S3: C2 1.832, S4 2.030
S4: S3 2.030, C5 1.829
C5: S4 1.829, C6 1.485, H14 1.087, H15 1.092
C6: C5 1.485, C7 1.370, S10 1.722
C7: C6 1.370, C8 1.424, H16 1.080
C8: C7 1.424, C9 1.365, H17 1.079
C9: C8 1.365, S10 1.714, H18 1.076
S10: C6 1.722, C9 1.714

Aromatic bonds: C6:C7, C6:S10, C7:C8, C8:C9, C9:S10

SMILES: OCSSCc1cccs1